# Calculated deprotonation enthalpies of CC(CO)N=O (gas phase, 298.15 K, ±0.4 kcal/mol)

| ion formed | atom | deprotonation enthalpy (kcal/mol) |
| --- | --- | --- |
| CC(C[O-])N=O | O | 365.8 |